**Bond lengths and angles of CC(=O)NC1=C[C@@H](c2ccco2)C1, computed (gas phase, atoms numbered as in the SMILES, hydrogens last)**

bond     length (Å)
C1-C2    1.508
C2=O3    1.213
C2-N4    1.374
N4-C5    1.385
C5=C6    1.342
C6-C7    1.516
C7-C8    1.479
C8:C9    1.357
C9:C10   1.434
C10:C11  1.353
C11:O12  1.361
C7-C13   1.575
C13-C5   1.504
O12:C8   1.366

angle      value (degrees)
C1-C2-O3   122.9
C1-C2-N4   115.2
O3-C2-N4   121.8
C2-N4-C5   123.5
N4-C5-C6   135.8
N4-C5-C13  128.3
C6-C5-C13  95.9
C5-C6-C7   92.9
C6-C7-C8   115.9
C6-C7-C13  86.4
C8-C7-C13  115.6
C7-C8-C9   133.2
C7-C8-O12  116.7
C9-C8-O12  110.0